# Electron affinities of radicals (calculated, gas phase, 298.15 K, ±2 kJ/mol)

{"radical": "CC(C)(C)c1oc(C(=O)O)cc1C[NH]", "anion": "CC(C)(C)c1oc(C(=O)O)cc1C[NH-]", "electron_affinity_kj_per_mol": 137}
{"radical": "[O]OCC=Cc1ccc(F)cc1", "anion": "[O-]OCC=Cc1ccc(F)cc1", "electron_affinity_kj_per_mol": 156}
{"radical": "CC(C)(C)c1oc(C([O])=O)cc1CN", "anion": "CC(C)(C)c1oc(C(=O)[O-])cc1CN", "electron_affinity_kj_per_mol": 358}